# Enthalpies of isomers (calculated, isolated molecules, 298.15 K)

## C8H6FNO2 (±0.5 kcal/mol)

isomer,ΔH relative to the lowest isomer listed (kcal/mol)
O=C(F)CC(=O)c1ccncc1,0.0
Cc1ccc(F)c(O)c1OC#N,30.6
O=Cc1cc(F)cc(/C=N/O)c1,41.6
O=[N+]([O-])/C=C/c1ccc(F)cc1,73.8
C=Cc1cc(F)cc([N+](=O)[O-])c1,74.8

## C6H12BFO2 (±0.2 kcal/mol)

isomer,ΔH relative to the lowest isomer listed (kcal/mol)
OB(O)[C@H]1CC[C@@H](CF)C1,0.0
OB(O)[C@H]1CC[C@H](CF)C1,1.5

## C13H11FN2OS (±0.8 kcal/mol)

isomer,ΔH relative to the lowest isomer listed (kcal/mol)
C=Cc1ccc(C)c(C(=O)Nc2cnsc2)c1F,0.0
Fc1ccc(NC(=S)NOc2ccccc2)cc1,30.3

## C18H26F2N2O2 (±0.3 kcal/mol)

isomer,ΔH relative to the lowest isomer listed (kcal/mol)
CO[C@H]1C[C@H]2CCCC[C@@H]2CC[C@H]1COc1nccc(C(F)F)n1,0.0
CO[C@H]1C[C@H]2CCCC[C@@H]2CC[C@@H]1COc1nccc(C(F)F)n1,1.6
CO[C@H]1C[C@H]2CCCC[C@H]2CC[C@H]1COc1nccc(C(F)F)n1,2.5
CO[C@H]1C[C@H]2CCCC[C@H]2CC[C@@H]1COc1nccc(C(F)F)n1,3.0